Conformers of CC[C@@H]1NC(=O)[C@@H]1F, calculated (gas phase, atoms numbered as in the SMILES, hydrogens last, ±0.1 kcal/mol)

conformer: shape, relative energy (kcal/mol)
1: C1-C2-C3-N4 178°, 0.00
2: C1-C2-C3-N4 -69°, 0.03
3: C1-C2-C3-N4 40°, 1.08